Proton affinities, calculated (gas phase, 298.15 K, from a machine-learned potential, ±1.9 kJ/mol)

CN(C)c1cncnc1

ion formed,atom,proton affinity (kJ/mol)
CN(C)c1cnc[nH+]c1,N,938.2
C[NH+](C)c1cncnc1,N,888.3

CC(Br)CCC(N)=O

ion formed,atom,proton affinity (kJ/mol)
CC(Br)CCC(N)=[OH+],O,891.5

CN(C)CC(O)CCl

ion formed,atom,proton affinity (kJ/mol)
C[NH+](C)CC(O)CCl,N,958.4

CCC#CCC(=O)OC

ion formed,atom,proton affinity (kJ/mol)
CCC#CCC(=[OH+])OC,O,855.2
CCC#CCC(=O)[OH+]C,O,743.1

CC(C)(O)CCO

ion formed,atom,proton affinity (kJ/mol)
CC(C)([OH2+])CCO,O,877.1

N#CNNC1CS1

ion formed,atom,proton affinity (kJ/mol)
[NH+]#CNNC1CS1,N,823.1
N#CN[NH2+]C1CS1,N,798.5
N#C[NH2+]NC1CS1,N,741.6

OCCCCCCl

ion formed,atom,proton affinity (kJ/mol)
[OH2+]CCCCCCl,O,828.8

C=CC(C)CS

ion formed,atom,proton affinity (kJ/mol)
C=CC(C)C[SH2+],S,815.0